Conformers, calculated (gas phase, atoms numbered as in the SMILES, hydrogens last, machine-learned potential, ±0.4 kJ/mol)

CP(C)C[C@@H](Cl)C(F)F:

conformer: shape | energy above the lowest (kJ/mol)
1: C1-P2-C4-C5 -94°; P2-C4-C5-Cl6 69°; C4-C5-C7-F8 65° | 0.0
2: C1-P2-C4-C5 -161°; P2-C4-C5-Cl6 -62°; C4-C5-C7-F8 54° | 1.2
3: C1-P2-C4-C5 177°; P2-C4-C5-Cl6 69°; C4-C5-C7-F8 -50° | 2.8
4: C1-P2-C4-C5 -162°; P2-C4-C5-Cl6 177°; C4-C5-C7-F8 -178° | 5.8
5: C1-P2-C4-C5 -44°; P2-C4-C5-Cl6 87°; C4-C5-C7-F8 -52° | 6.6

19
CP(C)C[C@@H](Cl)C(F)F conformer 1, 0.0 kJ/mol
C -2.1084 0.6741 -0.8030
P -0.7064 -0.4377 -1.2131
C -1.4465 -2.0221 -0.6513
C 0.4077 -0.1784 0.2448
C 1.4755 0.8746 0.0331
Cl 0.7823 2.5190 -0.0755
C 2.5072 0.8951 1.1449
F 3.1894 -0.2806 1.1174
F 1.9134 0.9840 2.3564
H -2.9498 0.4155 -1.4460
H -2.4148 0.5701 0.2390
H -1.8378 1.7092 -0.9943
H -2.2734 -2.2846 -1.3100
H -0.7037 -2.8165 -0.7097
H -1.8193 -1.9561 0.3722
H -0.1643 0.0422 1.1479
H 0.9245 -1.1292 0.4024
H 2.0049 0.7093 -0.9036
H 3.2195 1.7119 1.0486

19
CP(C)C[C@@H](Cl)C(F)F conformer 2, 1.2 kJ/mol
C -1.6047 -0.9457 -1.5400
P -1.0408 0.2087 -0.2287
C -0.8532 1.7209 -1.2505
C 0.7205 -0.3810 -0.1469
C 1.4715 -0.0234 1.1232
Cl 1.6159 1.7474 1.3166
C 0.8093 -0.5657 2.3749
F 0.6442 -1.9084 2.2233
F 1.6191 -0.3864 3.4424
H -1.6669 -1.9561 -1.1382
H -2.6004 -0.6531 -1.8714
H -0.9331 -0.9434 -2.4004
H -0.2384 1.5359 -2.1327
H -1.8417 2.0486 -1.5716
H -0.4035 2.5156 -0.6604
H 0.6911 -1.4709 -0.2080
H 1.2813 -0.0170 -1.0099
H 2.4889 -0.4093 1.0964
H -0.1592 -0.1168 2.5818

19
CP(C)C[C@@H](Cl)C(F)F conformer 3, 2.8 kJ/mol
C 0.0808 -1.6480 -2.0533
P 1.0072 -0.9903 -0.6112
C 0.2705 -2.0424 0.7043
C -0.0094 0.5350 -0.3586
C 0.4116 1.3582 0.8436
Cl 2.0047 2.1206 0.5897
C -0.5763 2.4631 1.1677
F -0.8705 3.1882 0.0658
F -1.7350 1.8915 1.5944
H 0.2967 -1.0428 -2.9327
H 0.4132 -2.6650 -2.2579
H -0.9968 -1.6561 -1.8813
H -0.8200 -2.0538 0.6597
H 0.6409 -3.0607 0.5901
H 0.5837 -1.6916 1.6874
H 0.0703 1.1527 -1.2537
H -1.0603 0.2565 -0.2349
H 0.5056 0.7464 1.7396
H -0.2170 3.1386 1.9413

19
CP(C)C[C@@H](Cl)C(F)F conformer 4, 5.8 kJ/mol
C -1.1556 -2.3273 -0.1785
P -1.0154 -0.5918 0.3997
C -1.5353 0.2512 -1.1487
C 0.8323 -0.4375 0.2698
C 1.4131 0.7268 1.0529
Cl 3.1928 0.7236 0.9279
C 0.8756 2.0651 0.5965
F 1.4419 3.0767 1.2889
F 1.1344 2.2705 -0.7179
H -0.7649 -3.0023 0.5812
H -2.2068 -2.5661 -0.3339
H -0.6153 -2.4870 -1.1127
H -0.9687 -0.1081 -2.0087
H -2.5942 0.0535 -1.3134
H -1.4052 1.3291 -1.0728
H 1.2516 -1.3538 0.6867
H 1.1465 -0.3751 -0.7737
H 1.1775 0.6340 2.1115
H -0.2045 2.1186 0.7453

C[C@@H](C[Si](C)(C)C)OCCc1ncns1:

1: C1-C2-C3-Si4 -60°; C2-C3-Si4-C5 -160°; C1-C2-O8-C9 172°; C2-O8-C9-C10 -163°; O8-C9-C10-C11 64° | 0.0
2: C1-C2-C3-Si4 180°; C2-C3-Si4-C5 42°; C1-C2-O8-C9 69°; C2-O8-C9-C10 177°; O8-C9-C10-C11 -63° | 1.7
3: C1-C2-C3-Si4 85°; C2-C3-Si4-C5 -41°; C1-C2-O8-C9 70°; C2-O8-C9-C10 -176°; O8-C9-C10-C11 63° | 2.1
4: C1-C2-C3-Si4 -172°; C2-C3-Si4-C5 -56°; C1-C2-O8-C9 55°; C2-O8-C9-C10 66°; O8-C9-C10-C11 60° | 8.4
5: C1-C2-C3-Si4 -172°; C2-C3-Si4-C5 62°; C1-C2-O8-C9 82°; C2-O8-C9-C10 -178°; O8-C9-C10-C11 -178° | 9.5

FC(F)c1nc(Cc2nnn[nH]2)n[nH]1:

1: F1-C2-C4-N5 80°; N5-C6-C7-C8 -47°; C6-C7-C8-N9 -148°; hydrogen bond N12-H···N5 2.26 Å | 0.0
2: F1-C2-C4-N5 163°; N5-C6-C7-C8 -43°; C6-C7-C8-N9 -147°; hydrogen bond N12-H···N5 2.24 Å | 0.1
3: F1-C2-C4-N5 -154°; N5-C6-C7-C8 161°; C6-C7-C8-N9 -161°; hydrogen bond N12-H···N13 2.17 Å | 2.7
4: F1-C2-C4-N5 152°; N5-C6-C7-C8 171°; C6-C7-C8-N9 -171°; hydrogen bond N12-H···N13 2.14 Å | 2.8
5: F1-C2-C4-N5 136°; N5-C6-C7-C8 169°; C6-C7-C8-N9 -169°; hydrogen bond N12-H···N13 2.15 Å | 3.1

19
FC(F)c1nc(Cc2nnn[nH]2)n[nH]1 conformer 1, 0.0 kJ/mol
F -1.7355 2.5500 -1.7872
C -2.1238 1.2643 -1.9315
F -2.3703 1.0583 -3.2498
C -1.0291 0.3456 -1.5019
N -0.7410 0.0157 -0.2602
C 0.3433 -0.8026 -0.4095
C 1.0250 -1.4685 0.7377
C 1.2891 -0.5484 1.8797
N 2.3067 -0.6145 2.7073
N 2.1163 0.3889 3.6075
N 1.0370 1.0442 3.3497
N 0.4986 0.4621 2.2658
N 0.7180 -0.9868 -1.6627
N -0.1767 -0.2442 -2.3462
H -3.0391 1.1106 -1.3657
H 0.4005 -2.2924 1.0895
H 1.9688 -1.8917 0.4061
H -0.3393 0.8024 1.8209
H -0.1485 -0.1931 -3.3496

19
FC(F)c1nc(Cc2nnn[nH]2)n[nH]1 conformer 2, 0.1 kJ/mol
F -0.9223 2.6373 -2.9783
C 0.1374 2.0398 -2.3773
F 1.0713 2.9914 -2.1626
C -0.3147 1.4625 -1.0773
N 0.3221 0.5489 -0.3748
C -0.4822 0.3950 0.7193
C -0.1591 -0.5221 1.8504
C 0.3576 -1.8475 1.4091
N 0.1677 -2.9955 2.0186
N 0.8522 -3.9186 1.2884
N 1.4350 -3.3706 0.2779
N 1.1383 -2.0626 0.3423
N -1.5638 1.1535 0.7109
N -1.4336 1.8331 -0.4470
H 0.5516 1.2878 -3.0439
H -1.0464 -0.6784 2.4569
H 0.5918 -0.0471 2.4856
H 1.4319 -1.3961 -0.3542
H -2.1347 2.4893 -0.7440

19
FC(F)c1nc(Cc2nnn[nH]2)n[nH]1 conformer 3, 2.7 kJ/mol
F 2.9293 1.1567 2.8730
C 3.1022 0.3425 1.8005
F 4.0769 0.8866 1.0385
C 1.8247 0.2796 1.0328
N 1.4408 -0.7148 0.2632
C 0.2426 -0.2804 -0.2158
C -0.5551 -1.0937 -1.1792
C -1.9979 -0.7400 -1.2877
N -2.9270 -1.5245 -1.7872
N -4.0828 -0.8113 -1.7341
N -3.8834 0.3566 -1.2260
N -2.5721 0.4205 -0.9450
N -0.1167 0.9167 0.2243
N 0.9134 1.2604 1.0240
H 3.4234 -0.6397 2.1360
H -0.4802 -2.1418 -0.8983
H -0.0974 -1.0096 -2.1671
H -2.1467 1.2135 -0.4922
H 0.9061 2.1225 1.5402

19
FC(F)c1nc(Cc2nnn[nH]2)n[nH]1 conformer 4, 2.8 kJ/mol
F 0.0256 -4.2484 -0.7066
C -0.4488 -3.2534 -1.4990
F -1.7769 -3.4593 -1.6456
C -0.2050 -1.9438 -0.8278
N -0.0288 -0.7918 -1.4354
C 0.1088 0.0797 -0.3973
C 0.3568 1.5314 -0.6344
C 0.2809 2.4182 0.5605
N 0.3026 3.7325 0.5157
N 0.2364 4.1489 1.8072
N 0.1758 3.1455 2.6149
N 0.2065 2.0465 1.8445
N 0.0325 -0.4851 0.7984
N -0.1717 -1.7850 0.5012
H 0.0270 -3.3049 -2.4743
H 1.3426 1.6434 -1.0887
H -0.3561 1.8900 -1.3753
H 0.1495 1.1119 2.2168
H -0.2576 -2.4765 1.2251

O=CC[C@@H](Br)C[N+](=O)[O-]:

1: O1-C2-C3-C4 -7°; C2-C3-C4-Br5 175°; C3-C4-C6-N7 -60°; C4-C6-N7-O8 66° | 0.0
2: O1-C2-C3-C4 1°; C2-C3-C4-Br5 172°; C3-C4-C6-N7 178°; C4-C6-N7-O8 140° | 1.5
3: O1-C2-C3-C4 11°; C2-C3-C4-Br5 72°; C3-C4-C6-N7 61°; C4-C6-N7-O8 53° | 2.9
4: O1-C2-C3-C4 -3°; C2-C3-C4-Br5 -65°; C3-C4-C6-N7 59°; C4-C6-N7-O8 73° | 4.8
5: O1-C2-C3-C4 14°; C2-C3-C4-Br5 77°; C3-C4-C6-N7 -64°; C4-C6-N7-O8 61° | 6.9

15
O=CC[C@@H](Br)C[N+](=O)[O-] conformer 1, 0.0 kJ/mol
O -1.1531 -1.8054 -1.0905
C -0.4075 -1.9867 -0.1574
C -0.0789 -0.9456 0.8773
C -0.6505 0.4217 0.5534
Br -0.2886 1.6220 2.0475
C -0.1874 1.0660 -0.7414
N 1.2886 1.2806 -0.7782
O 1.9904 0.2762 -0.7853
O 1.6977 2.4266 -0.8041
H 0.0730 -2.9669 -0.0040
H 1.0026 -0.9092 1.0046
H -0.4911 -1.2927 1.8283
H -1.7340 0.3658 0.4924
H -0.6391 2.0426 -0.8707
H -0.4219 0.4048 -1.5719

15
O=CC[C@@H](Br)C[N+](=O)[O-] conformer 2, 1.5 kJ/mol
O 0.5197 -0.7026 2.2427
C 0.9605 0.3837 1.9569
C 0.5570 1.1715 0.7376
C -0.4853 0.4816 -0.1214
Br -1.0858 1.7339 -1.4912
C 0.0604 -0.7580 -0.7877
N -0.9896 -1.4639 -1.5852
O -0.6496 -1.9235 -2.6617
O -2.0989 -1.5581 -1.0881
H 1.7049 0.8774 2.6043
H 1.4563 1.4022 0.1595
H 0.1763 2.1347 1.0846
H -1.3718 0.2322 0.4524
H 0.3750 -1.4707 -0.0267
H 0.8708 -0.5404 -1.4761

15
O=CC[C@@H](Br)C[N+](=O)[O-] conformer 3, 2.9 kJ/mol
O 1.9250 1.4533 -1.5987
C 2.1425 0.6312 -0.7458
C 1.0624 -0.1447 -0.0340
C -0.3005 -0.0002 -0.6740
Br -0.3580 -0.9890 -2.3506
C -1.4193 -0.5595 0.1820
N -1.4786 0.1875 1.4802
O -1.5505 1.4050 1.4114
O -1.4405 -0.4641 2.5109
H 3.1718 0.4171 -0.4132
H 1.0340 0.2439 0.9917
H 1.3571 -1.1932 0.0416
H -0.4936 1.0330 -0.9414
H -2.3851 -0.4170 -0.2945
H -1.2668 -1.6033 0.4344

15
O=CC[C@@H](Br)C[N+](=O)[O-] conformer 4, 4.8 kJ/mol
O -0.3810 2.0896 0.9132
C 0.5062 1.9031 0.1199
C 1.0852 0.5557 -0.2318
C 0.5415 -0.6420 0.5234
Br 0.9891 -0.5394 2.4141
C -0.9643 -0.8317 0.4200
N -1.2984 -0.9786 -1.0318
O -0.9858 -2.0335 -1.5647
O -1.8076 -0.0237 -1.5972
H 0.9622 2.7475 -0.4249
H 2.1680 0.6131 -0.1033
H 0.9221 0.4112 -1.3063
H 1.0372 -1.5432 0.1751
H -1.5071 0.0273 0.7929
H -1.2672 -1.7554 0.9014

C1CC[C@@H]2CC[C@@]2(NCCOC2CCC2)CC1:

1: C6-C7-N8-C9 81°; C7-N8-C9-C10 -168°; N8-C9-C10-O11 -175°; C9-C10-O11-C12 180°; C10-O11-C12-C13 -73° | 0.0
2: C6-C7-N8-C9 85°; C7-N8-C9-C10 -60°; N8-C9-C10-O11 -60°; C9-C10-O11-C12 -171°; C10-O11-C12-C13 -178° | 2.1
3: C6-C7-N8-C9 82°; C7-N8-C9-C10 -166°; N8-C9-C10-O11 178°; C9-C10-O11-C12 79°; C10-O11-C12-C13 -86° | 4.3
4: C6-C7-N8-C9 81°; C7-N8-C9-C10 -160°; N8-C9-C10-O11 -72°; C9-C10-O11-C12 81°; C10-O11-C12-C13 50° | 6.4
5: C6-C7-N8-C9 69°; C7-N8-C9-C10 -175°; N8-C9-C10-O11 61°; C9-C10-O11-C12 75°; C10-O11-C12-C13 -99° | 6.9

C1CC[C@@H]2CC[C@]2(NCCOC2CCC2)CC1:

1: C6-C7-N8-C9 -67°; C7-N8-C9-C10 163°; N8-C9-C10-O11 -63°; C9-C10-O11-C12 176°; C10-O11-C12-C13 176° | 0.0
2: C6-C7-N8-C9 -69°; C7-N8-C9-C10 176°; N8-C9-C10-O11 65°; C9-C10-O11-C12 -173°; C10-O11-C12-C13 -70° | 9.9
3: C6-C7-N8-C9 67°; C7-N8-C9-C10 -167°; N8-C9-C10-O11 -176°; C9-C10-O11-C12 180°; C10-O11-C12-C13 74° | 11.4
4: C6-C7-N8-C9 -72°; C7-N8-C9-C10 168°; N8-C9-C10-O11 -179°; C9-C10-O11-C12 -170°; C10-O11-C12-C13 -46° | 14.0
5: C6-C7-N8-C9 -78°; C7-N8-C9-C10 -178°; N8-C9-C10-O11 65°; C9-C10-O11-C12 -166°; C10-O11-C12-C13 81° | 14.1